Calculated interaction energies (gas phase, molecules kept rigid in the shapes that they have in contact, zero with the same shapes far apart, ±0.004 eV)

OC/C=C/CO and CNC, H···N:

{"distance_angstrom": 1.48, "energy_ev": -0.186}
{"distance_angstrom": 1.68, "energy_ev": -0.429}
{"distance_angstrom": 1.88, "energy_ev": -0.481}
{"distance_angstrom": 2.08, "energy_ev": -0.453}
{"distance_angstrom": 2.28, "energy_ev": -0.395}
{"distance_angstrom": 2.58, "energy_ev": -0.300}
{"distance_angstrom": 2.88, "energy_ev": -0.220}
{"distance_angstrom": 3.38, "energy_ev": -0.126}
{"distance_angstrom": 3.88, "energy_ev": -0.070}
{"distance_angstrom": 4.88, "energy_ev": -0.021}
{"distance_angstrom": 5.88, "energy_ev": -0.004}
{"distance_angstrom": 7.88, "energy_ev": 0.001}

[OH-] and CSC, O···H:

{"distance_angstrom": 1.54, "energy_ev": -0.644}
{"distance_angstrom": 1.74, "energy_ev": -0.817}
{"distance_angstrom": 1.94, "energy_ev": -0.858}
{"distance_angstrom": 2.14, "energy_ev": -0.833}
{"distance_angstrom": 2.34, "energy_ev": -0.777}
{"distance_angstrom": 2.64, "energy_ev": -0.671}
{"distance_angstrom": 2.94, "energy_ev": -0.564}
{"distance_angstrom": 3.44, "energy_ev": -0.412}
{"distance_angstrom": 3.94, "energy_ev": -0.301}
{"distance_angstrom": 4.94, "energy_ev": -0.172}
{"distance_angstrom": 5.94, "energy_ev": -0.108}
{"distance_angstrom": 7.94, "energy_ev": -0.051}

O=C[C@@H](F)CO and c1ccncc1, H···N:

{"distance_angstrom": 1.44, "energy_ev": -0.182}
{"distance_angstrom": 1.64, "energy_ev": -0.452}
{"distance_angstrom": 1.84, "energy_ev": -0.511}
{"distance_angstrom": 2.04, "energy_ev": -0.479}
{"distance_angstrom": 2.24, "energy_ev": -0.415}
{"distance_angstrom": 2.54, "energy_ev": -0.313}
{"distance_angstrom": 2.84, "energy_ev": -0.228}
{"distance_angstrom": 3.34, "energy_ev": -0.134}
{"distance_angstrom": 3.84, "energy_ev": -0.080}
{"distance_angstrom": 4.84, "energy_ev": -0.032}
{"distance_angstrom": 5.84, "energy_ev": -0.013}
{"distance_angstrom": 7.84, "energy_ev": -0.004}

Oc1ccccn1 and S=C=S, C···S:

{"distance_angstrom": 3.30, "energy_ev": -0.059}
{"distance_angstrom": 3.50, "energy_ev": -0.116}
{"distance_angstrom": 3.70, "energy_ev": -0.128}
{"distance_angstrom": 3.90, "energy_ev": -0.120}
{"distance_angstrom": 4.10, "energy_ev": -0.105}
{"distance_angstrom": 4.40, "energy_ev": -0.080}
{"distance_angstrom": 4.70, "energy_ev": -0.058}
{"distance_angstrom": 5.20, "energy_ev": -0.033}
{"distance_angstrom": 5.70, "energy_ev": -0.018}
{"distance_angstrom": 6.70, "energy_ev": -0.007}
{"distance_angstrom": 7.70, "energy_ev": -0.003}
{"distance_angstrom": 9.70, "energy_ev": -0.001}

C#CNC(N)=O and COC, H···O:

{"distance_angstrom": 1.56, "energy_ev": -0.250}
{"distance_angstrom": 1.76, "energy_ev": -0.416}
{"distance_angstrom": 1.96, "energy_ev": -0.453}
{"distance_angstrom": 2.16, "energy_ev": -0.432}
{"distance_angstrom": 2.36, "energy_ev": -0.388}
{"distance_angstrom": 2.66, "energy_ev": -0.312}
{"distance_angstrom": 2.96, "energy_ev": -0.245}
{"distance_angstrom": 3.46, "energy_ev": -0.161}
{"distance_angstrom": 3.96, "energy_ev": -0.108}
{"distance_angstrom": 4.96, "energy_ev": -0.053}
{"distance_angstrom": 5.96, "energy_ev": -0.028}
{"distance_angstrom": 7.96, "energy_ev": -0.012}

CCO[SiH2]CCl and CC(=O)O, O···H:

{"distance_angstrom": 1.35, "energy_ev": -0.120}
{"distance_angstrom": 1.55, "energy_ev": -0.425}
{"distance_angstrom": 1.75, "energy_ev": -0.488}
{"distance_angstrom": 1.95, "energy_ev": -0.455}
{"distance_angstrom": 2.15, "energy_ev": -0.390}
{"distance_angstrom": 2.45, "energy_ev": -0.288}
{"distance_angstrom": 2.75, "energy_ev": -0.206}
{"distance_angstrom": 3.25, "energy_ev": -0.117}
{"distance_angstrom": 3.75, "energy_ev": -0.068}
{"distance_angstrom": 4.75, "energy_ev": -0.027}
{"distance_angstrom": 5.75, "energy_ev": -0.011}
{"distance_angstrom": 7.75, "energy_ev": -0.004}